# Calculated proton affinities (gas phase, 298.15 K, from a machine-learned potential, ±1.8 kJ/mol)

## N=CC=CCCl

| ion formed | atom | proton affinity (kJ/mol) |
| --- | --- | --- |
| [NH2+]=CC=CCCl | N | 925 |

## N=CC=CCN

| ion formed | atom | proton affinity (kJ/mol) |
| --- | --- | --- |
| NCC=CC=[NH2+] | N | 963 |
| N=CC=CC[NH3+] | N | 963 |

## N=CC=CCc1ccccc1

| ion formed | atom | proton affinity (kJ/mol) |
| --- | --- | --- |
| [NH2+]=CC=CCc1ccccc1 | N | 955 |

## N=CC=CN

| ion formed | atom | proton affinity (kJ/mol) |
| --- | --- | --- |
| NC=CC=[NH2+] | N | 986 |
| N=CC=C[NH3+] | N | 883 |